Molecules in contact (computed, isolated molecules, best geometry found, against the relaxed molecules far apart, from a machine-learned potential, ±0.1 kcal/mol)

pair                                      binding energy (kcal/mol)  closest contact
N#CC=C=C[SiH3] with hydrogen sulfide (S)  3.9                        N···H 2.52 Å
hydrogen fluoride (F) with ethane (CC)    1.8                        H···H 2.03 Å
C#CCC(=O)Br with acetaldehyde (CC=O)      5.9                        O···H 2.47 Å